**Conformers (computed, isolated molecules, atoms numbered as in the SMILES, hydrogens last, from a machine-learned potential, ±0.4 kJ/mol)**

NN[C@@H]1CCC[C@@H]2C[C@H](OC(F)(F)F)OC[C@H]2S1:

| conformer | shape | relative energy (kJ/mol) |
| --- | --- | --- |
| 1 | H19-N1-N2-C3 -157°; N1-N2-C3-C4 72°; C8-C9-O10-C11 147°; C9-O10-C11-F12 53°; C6 on C7 equatorial; O10 on C9 equatorial; S18 on C17 equatorial | 0.0 |
| 2 | H19-N1-N2-C3 -35°; N1-N2-C3-C4 -179°; C8-C9-O10-C11 157°; C9-O10-C11-F12 62° | 7.6 |
| 3 | H19-N1-N2-C3 -159°; N1-N2-C3-C4 72°; C8-C9-O10-C11 159°; C9-O10-C11-F12 65° | 8.1 |
| 4 | H19-N1-N2-C3 -156°; N1-N2-C3-C4 71°; C8-C9-O10-C11 -179°; C9-O10-C11-F12 -42° | 9.5 |
| 5 | H19-N1-N2-C3 37°; N1-N2-C3-C4 75°; C8-C9-O10-C11 163°; C9-O10-C11-F12 68° | 12.3 |

NN[C@@H]1CCC[C@H]2C[C@@H](OC(F)(F)F)OC[C@@H]2S1:

| conformer | shape | relative energy (kJ/mol) |
| --- | --- | --- |
| 1 | H19-N1-N2-C3 -31°; N1-N2-C3-C4 -176°; C8-C9-O10-C11 -171°; C9-O10-C11-F12 162°; C6 on C7 equatorial; O10 on C9 equatorial; S18 on C17 equatorial | 0.0 |
| 2 | H19-N1-N2-C3 -83°; N1-N2-C3-C4 66°; C8-C9-O10-C11 -148°; C9-O10-C11-F12 -55°; C6 on C7 equatorial; O10 on C9 equatorial; S18 on C17 equatorial | 8.3 |
| 3 | H19-N1-N2-C3 84°; N1-N2-C3-C4 59°; C8-C9-O10-C11 -148°; C9-O10-C11-F12 67°; C6 on C7 equatorial; O10 on C9 equatorial; S18 on C17 equatorial | 9.6 |
| 4 | H19-N1-N2-C3 84°; N1-N2-C3-C4 59°; C8-C9-O10-C11 -158°; C9-O10-C11-F12 -64°; C6 on C7 equatorial; O10 on C9 equatorial; S18 on C17 equatorial | 10.2 |
| 5 | H19-N1-N2-C3 -82°; N1-N2-C3-C4 -160°; C8-C9-O10-C11 -168°; C9-O10-C11-F12 48° | 10.8 |